# Bond strengths of C=CCN=CCC(C)(C)C (calculated, gas phase, 298.15 K, ±2 kJ/mol)

bond  radicals formed                              bond dissociation enthalpy (kJ/mol)
C-H   [CH]=CCN=CCC(C)(C)C + hydrogen atom, [H]     467
C-H   C=[C]CN=CCC(C)(C)C + hydrogen atom, [H]      455
C-H   [CH2]C(C)(C)CC=NCC=C + hydrogen atom, [H]    426
C-H   C=CCN=[C]CC(C)(C)C + hydrogen atom, [H]      402
C-C   [CH]=NCC=C + [CH2]C(C)(C)C                   380
C-H   C=CCN=C[CH]C(C)(C)C + hydrogen atom, [H]     373
C-C   vinyl radical, [CH]=C + [CH2]N=CCC(C)(C)C    371
C-C   C=CCN=CC[C](C)C + methyl radical, [CH3]      365
C-H   C=C[CH]N=CCC(C)(C)C + hydrogen atom, [H]     328
C-C   [CH2]C=NCC=C + tert-butyl radical, C[C](C)C  318
C-N   allyl radical, [CH2]C=C + CC(C)(C)CC=[N]     251